Calculated positions (Å) and forces (eV/Å, ±0.009), distorted molecules. Atoms in the order of the SMILES, hydrogens last

# C#CCC/C(=N\C)C(F)F

Energy above the relaxed shape: 0.362 eV

atom x y z Fx Fy Fz
C1 1.618 -1.614 3.015 0.657 -1.799 2.213
C2 1.370 -0.908 2.113 -1.044 2.881 -3.462
C3 1.008 -0.013 0.986 0.132 -0.876 -0.693
C4 -0.455 -0.273 0.492 1.815 -1.772 -1.003
C5 -0.793 0.555 -0.700 -0.243 1.625 0.170
N6 -0.506 0.440 -1.936 -0.035 -0.370 0.727
C7 0.228 -0.735 -2.319 2.135 0.732 -1.403
C8 -1.534 1.835 -0.364 -1.751 0.179 -1.309
F9 -2.781 1.490 0.155 0.739 0.100 0.053
F10 -0.916 2.587 0.556 0.347 -0.051 0.469
H11 1.868 -2.248 3.803 0.160 -0.473 0.614
H12 1.714 -0.171 0.132 -0.513 -0.001 0.702
H13 1.105 1.025 1.255 0.055 0.332 0.311
H14 -1.111 -0.086 1.287 -1.064 0.361 1.043
H15 -0.533 -1.358 0.239 -0.030 0.780 0.243
H16 1.241 -0.367 -2.762 -1.642 -0.599 0.677
H17 0.484 -1.433 -1.524 -0.274 -0.149 -0.075
H18 -0.296 -1.190 -3.158 0.054 -0.282 0.186
H19 -1.765 2.470 -1.251 0.502 -0.619 0.535

# CS(=O)(=O)CC(=O)F

Energy above the relaxed shape: 0.574 eV

atom x y z Fx Fy Fz
C1 -0.916 -1.353 0.368 7.348 -6.169 1.444
S2 0.582 -0.429 0.785 -1.023 0.371 -0.291
O3 1.747 -1.257 0.820 -0.341 -0.209 -0.062
O4 0.245 0.414 1.889 0.151 0.060 0.147
C5 0.771 0.635 -0.650 0.168 0.062 0.024
C6 -0.364 1.610 -0.743 -0.021 0.001 0.002
O7 -1.465 1.379 -1.115 0.036 -0.005 0.021
F8 -0.009 2.830 -0.336 -0.004 -0.010 -0.006
H9 -0.967 -2.060 1.262 -0.399 1.070 -1.018
H10 -1.675 -0.795 0.214 -5.069 3.738 -1.020
H11 -0.577 -2.037 -0.480 -0.853 1.079 0.799
H12 1.725 1.132 -0.496 0.007 0.033 -0.034
H13 0.801 0.007 -1.535 0.001 -0.022 -0.007

# CC(=O)OCN(C)/C=C\[SiH3]

Energy above the relaxed shape: 0.286 eV

atom x y z Fx Fy Fz
C1 1.323 -1.016 3.254 1.302 1.467 0.573
C2 1.489 -0.089 2.093 0.859 0.696 -1.439
O3 2.493 0.020 1.395 -1.409 -0.293 1.137
O4 0.361 0.662 1.868 1.080 -0.976 0.227
C5 0.440 1.549 0.728 -1.490 1.542 0.944
N6 -0.062 1.020 -0.471 0.302 -0.021 -0.252
C7 0.850 0.231 -1.289 -0.443 -1.064 0.990
C8 -1.416 0.826 -0.576 0.290 1.293 2.059
C9 -2.093 0.070 -1.406 -1.691 -1.286 -1.676
Si10 -1.695 -1.102 -2.777 -0.019 -0.508 -0.487
H11 0.516 -1.653 3.062 -1.098 -1.136 -0.228
H12 2.267 -1.540 3.431 -0.424 0.041 -0.083
H13 1.060 -0.402 4.128 0.108 -0.289 -0.209
H14 1.434 1.928 0.604 0.527 -0.151 -0.032
H15 -0.209 2.385 1.099 0.463 -0.658 -0.666
H16 1.852 0.606 -1.099 -0.008 -0.091 -0.387
H17 0.807 -0.849 -0.967 0.185 0.927 -0.386
H18 0.536 0.289 -2.324 0.278 0.155 -0.165
H19 -1.997 1.374 0.193 0.598 -0.161 -0.529
H20 -3.181 0.153 -1.299 0.361 0.050 0.122
H21 -0.791 -2.200 -2.378 -0.017 -0.010 0.083
H22 -1.027 -0.485 -3.957 -0.187 0.045 0.128
H23 -2.964 -1.769 -3.265 0.438 0.433 0.275